**Vibrations, calculated (gas phase, harmonic)**

COc1nc(Br)nn1CS, C4H6BrN3OS

Vibrational wavenumbers, cm⁻¹: 40, 57, 108, 147, 153, 192, 209, 262, 286, 353, 357, 425, 569, 656, 692, 725, 742, 803, 838, 997, 1017, 1052, 1161, 1190, 1223, 1278, 1310, 1327, 1345, 1448, 1464, 1468, 1496, 1510, 1553, 1617, 2708, 3067, 3105, 3152, 3172, 3187
Zero-point energy: 289.9 kJ/mol
Entropy at 298.15 K (vibrations below 60 cm^-1 counted as 60): 438.5 J/(mol K)
Rotational constants (GHz): 1.170, 0.449, 0.341

COc1nc(C#N)nnc1OCN(C)C#CC(=O)O, C10H9N5O4

Vibrational wavenumbers, cm⁻¹: 14, 19, 40, 57, 77, 91, 95, 120, 125, 145, 157, 160, 176, 192, 212, 242, 319, 328, 338, 381, 461, 495, 496, 501, 516, 526, 560, 580, 583, 619, 668, 707, 719, 727, 757, 812, 851, 930, 958, 989, 1057, 1066, 1106, 1153, 1169, 1184, 1193, 1220, 1249, 1276, 1311, 1357, 1361, 1394, 1409, 1453, 1465, 1468, 1496, 1498, 1501, 1504, 1524, 1532, 1591, 1610, 1788, 2299, 2299, 3045, 3070, 3090, 3125, 3156, 3161, 3163, 3194, 3769
Zero-point energy: 520.7 kJ/mol
Entropy at 298.15 K (vibrations below 60 cm^-1 counted as 60): 593.9 J/(mol K)
Rotational constants (GHz): 0.658, 0.151, 0.147

COc1nc(C(=O)[C@@H](N)NCO)c(C)c2ccc(Cl)cc12, C14H16ClN3O3

Vibrational wavenumbers, cm⁻¹: 19, 21, 51, 61, 90, 97, 117, 134, 144, 159, 176, 181, 192, 221, 237, 254, 263, 282, 312, 330, 360, 372, 399, 414, 435, 450, 476, 484, 529, 545, 578, 624, 634, 663, 681, 698, 726, 741, 795, 796, 813, 840, 869, 891, 915, 929, 958, 986, 1017, 1029, 1053, 1059, 1069, 1086, 1116, 1132, 1147, 1154, 1170, 1184, 1186, 1215, 1234, 1249, 1284, 1301, 1340, 1360, 1382, 1401, 1414, 1420, 1425, 1440, 1463, 1475, 1491, 1494, 1497, 1502, 1510, 1511, 1524, 1540, 1616, 1630, 1660, 1665, 1747, 3015, 3042, 3054, 3099, 3108, 3114, 3132, 3172, 3188, 3204, 3220, 3228, 3475, 3510, 3564, 3676
Zero-point energy: 771.2 kJ/mol
Entropy at 298.15 K (vibrations below 60 cm^-1 counted as 60): 611.9 J/(mol K)
Rotational constants (GHz): 0.568, 0.139, 0.122

COc1nc(C(=O)CF)n(C(=O)O)n1, C6H6FN3O4

Vibrational wavenumbers, cm⁻¹: 41, 67, 80, 98, 121, 145, 152, 170, 171, 220, 298, 340, 382, 400, 495, 534, 555, 584, 681, 684, 716, 734, 769, 778, 800, 1004, 1018, 1058, 1102, 1127, 1188, 1197, 1215, 1246, 1266, 1310, 1369, 1390, 1411, 1456, 1476, 1491, 1501, 1511, 1559, 1616, 1789, 1877, 3065, 3083, 3149, 3151, 3186, 3629
Zero-point energy: 361.6 kJ/mol
Entropy at 298.15 K (vibrations below 60 cm^-1 counted as 60): 478.2 J/(mol K)
Rotational constants (GHz): 0.965, 0.568, 0.422